## Calculated electron affinities of radicals (isolated molecules, 298.15 K, ±1.9 kJ/mol)

radical: anion | electron affinity (kJ/mol)
[O]c1csc([N+](=O)[O-])c1: O=[N+]([O-])c1cc([O-])cs1 | 275
O=[N+]([O-])C1=N[N]N=C1: O=[N+]([O-])c1cn[n-]n1 | 446
O=[N+]([O-])C1=CN=N[N]1: O=[N+]([O-])c1cnn[n-]1 | 446